**Reaction enthalpies from bond strengths (computed, isolated molecules, 298.15 K, bond dissociation enthalpies in kcal/mol, from a machine-learned potential, ±0.5 kcal/mol)**

Nc1nncc(F)n1 + hydrogen ([H][H]) → hydrogen fluoride (F) + Nc1nccnn1
Broken: F-C in Nc1nncc(F)n1 124.0, H-H in hydrogen ([H][H]) 104.1
Formed: F-H in hydrogen fluoride (F) 136.3, C-H in Nc1nccnn1 105.0
ΔH = 228.1 - 241.3 = -13.2 kcal/mol

Nc1nncnc1O + chlorine (ClCl) → Oc1ncnnc1Cl + NCl
Broken: C-N in Nc1nncnc1O 107.5, Cl-Cl in chlorine (ClCl) 57.8
Formed: C-Cl in Oc1ncnnc1Cl 91.1, N-Cl in NCl 61.3
ΔH = 165.3 - 152.4 = 12.9 kcal/mol